## Calculated vibrations (isolated molecules, harmonic)

### C#C[C@@]1([C@H](c2cc(Cl)cc(C#N)c2)C(F)F)OCCC[C@@H]1C=O, C17H14ClF2NO2

Harmonic vibrations (cm^-1): 18, 42, 45, 60, 76, 97, 110, 122, 126, 128, 140, 148, 174, 201, 226, 230, 250, 282, 292, 321, 345, 347, 394, 401, 418, 423, 453, 463, 491, 524, 542, 558, 576, 581, 603, 617, 661, 679, 693, 740, 783, 802, 856, 876, 877, 897, 899, 910, 929, 933, 958, 987, 1002, 1016, 1025, 1065, 1078, 1094, 1123, 1131, 1142, 1157, 1175, 1195, 1205, 1231, 1244, 1260, 1287, 1300, 1316, 1327, 1335, 1346, 1360, 1373, 1398, 1416, 1424, 1426, 1444, 1469, 1479, 1494, 1499, 1515, 1623, 1647, 1765, 2168, 2283, 2969, 3038, 3049, 3052, 3053, 3084, 3092, 3103, 3126, 3130, 3207, 3221, 3238, 3454
Zero-point energy: 172.9 kcal/mol
Entropy at 298.15 K (vibrations below 60 cm^-1 counted as 60): 635.3 J/(mol K)
Rotational constants (GHz): 0.340, 0.172, 0.154

### C#C[C@@]1(C)[C@@H](CC)C[C@@H]2S[C@@H]21, C10H14S

Harmonic vibrations (cm^-1): 88, 92, 126, 132, 192, 200, 241, 247, 279, 307, 353, 410, 436, 453, 550, 601, 621, 647, 648, 687, 724, 748, 787, 882, 919, 938, 959, 979, 985, 1014, 1058, 1082, 1108, 1127, 1148, 1167, 1190, 1203, 1240, 1281, 1310, 1317, 1334, 1357, 1376, 1397, 1409, 1418, 1485, 1495, 1499, 1503, 1510, 1515, 2160, 3025, 3033, 3036, 3040, 3051, 3077, 3106, 3111, 3117, 3124, 3126, 3179, 3189, 3460
Zero-point energy: 133.8 kcal/mol
Entropy at 298.15 K (vibrations below 60 cm^-1 counted as 60): 436.4 J/(mol K)
Rotational constants (GHz): 1.194, 0.870, 0.674

### C#C[C@@]1(C)CC(N)(N)[C@@H](C)CCCS1, C11H20N2S

Harmonic vibrations (cm^-1): 56, 109, 121, 144, 171, 196, 210, 224, 240, 256, 276, 280, 290, 292, 322, 330, 345, 376, 401, 427, 448, 462, 486, 532, 558, 616, 634, 644, 648, 686, 751, 827, 838, 848, 869, 880, 897, 919, 946, 952, 997, 1007, 1030, 1071, 1085, 1113, 1119, 1128, 1156, 1178, 1184, 1213, 1242, 1264, 1287, 1311, 1327, 1340, 1356, 1376, 1392, 1400, 1409, 1410, 1431, 1461, 1473, 1485, 1498, 1500, 1503, 1507, 1518, 1647, 1665, 2158, 3002, 3017, 3024, 3038, 3042, 3046, 3062, 3068, 3090, 3099, 3101, 3108, 3119, 3129, 3158, 3461, 3475, 3485, 3563, 3571
Zero-point energy: 187.8 kcal/mol
Entropy at 298.15 K (vibrations below 60 cm^-1 counted as 60): 502.5 J/(mol K)
Rotational constants (GHz): 0.834, 0.539, 0.429

### C#C[C@@]1(C)C[C@@](S)(C=C)[C@@H](/N=C(/Cl)c2ccsc2)c2ccccc21, C20H18ClNS2

Harmonic vibrations (cm^-1): 22, 28, 48, 55, 64, 81, 97, 98, 121, 138, 165, 167, 174, 193, 212, 239, 251, 279, 283, 295, 323, 333, 342, 346, 384, 412, 428, 432, 464, 469, 491, 528, 535, 584, 592, 597, 616, 636, 647, 655, 657, 677, 699, 713, 716, 742, 773, 787, 813, 843, 846, 860, 871, 883, 894, 904, 907, 919, 943, 950, 970, 992, 1001, 1002, 1026, 1033, 1064, 1066, 1086, 1092, 1103, 1135, 1147, 1179, 1198, 1202, 1210, 1234, 1251, 1255, 1293, 1316, 1321, 1332, 1337, 1368, 1381, 1406, 1408, 1443, 1460, 1484, 1493, 1501, 1505, 1524, 1559, 1627, 1651, 1686, 1708, 2166, 2696, 3024, 3033, 3042, 3114, 3116, 3130, 3152, 3167, 3181, 3190, 3200, 3208, 3226, 3231, 3242, 3257, 3459
Zero-point energy: 201.7 kcal/mol
Entropy at 298.15 K (vibrations below 60 cm^-1 counted as 60): 661.4 J/(mol K)
Rotational constants (GHz): 0.289, 0.141, 0.138

### C#C[C@@]1(C)C[C@@](S)(C=C)[C@H](/N=C(/Cl)c2ccsc2)c2ccccc21, C20H18ClNS2

Harmonic vibrations (cm^-1): 21, 22, 34, 48, 56, 83, 88, 96, 105, 157, 165, 169, 174, 211, 226, 236, 248, 278, 289, 305, 316, 320, 352, 359, 367, 415, 422, 432, 457, 472, 491, 512, 540, 582, 590, 594, 614, 634, 643, 649, 657, 684, 690, 703, 706, 771, 774, 786, 804, 827, 854, 864, 882, 889, 893, 899, 928, 935, 940, 963, 971, 986, 990, 1002, 1014, 1038, 1057, 1070, 1084, 1106, 1117, 1143, 1150, 1178, 1185, 1190, 1212, 1224, 1245, 1264, 1280, 1308, 1334, 1346, 1358, 1367, 1375, 1408, 1410, 1437, 1463, 1479, 1482, 1498, 1503, 1529, 1554, 1628, 1651, 1689, 1700, 2162, 2702, 3040, 3062, 3074, 3118, 3123, 3136, 3151, 3166, 3169, 3180, 3192, 3206, 3212, 3241, 3251, 3256, 3460
Zero-point energy: 201.8 kcal/mol
Entropy at 298.15 K (vibrations below 60 cm^-1 counted as 60): 661.9 J/(mol K)
Rotational constants (GHz): 0.294, 0.144, 0.132

### C#C[C@]1(C)CC[C@H](C[C@@H](O)C(=O)O)CC1, C12H18O3

Harmonic vibrations (cm^-1): 25, 39, 53, 91, 102, 142, 158, 194, 244, 256, 262, 268, 315, 316, 363, 382, 393, 427, 438, 471, 514, 551, 560, 589, 625, 642, 644, 660, 682, 742, 797, 805, 869, 908, 924, 943, 954, 971, 1008, 1041, 1049, 1061, 1112, 1121, 1134, 1154, 1170, 1183, 1199, 1209, 1253, 1272, 1283, 1300, 1306, 1329, 1346, 1357, 1359, 1369, 1387, 1389, 1406, 1410, 1415, 1468, 1478, 1484, 1488, 1492, 1498, 1501, 1505, 1806, 2161, 3018, 3019, 3021, 3023, 3023, 3033, 3033, 3040, 3070, 3076, 3078, 3080, 3083, 3114, 3120, 3462, 3754, 3770
Zero-point energy: 178.2 kcal/mol
Entropy at 298.15 K (vibrations below 60 cm^-1 counted as 60): 518.9 J/(mol K)
Rotational constants (GHz): 1.401, 0.261, 0.246